# Computed conformers (gas phase, atoms numbered as in the SMILES, hydrogens last, from a machine-learned potential, ±0.4 kJ/mol)

## CCCCc1ccc(C)cc1

conformer,shape,ΔE (kJ/mol)
1,C1-C2-C3-C4 -179°; C2-C3-C4-C5 180°; C3-C4-C5-C6 89°,0.00
2,C1-C2-C3-C4 -179°; C2-C3-C4-C5 -62°; C3-C4-C5-C6 -68°,0.04
3,C1-C2-C3-C4 -64°; C2-C3-C4-C5 -61°; C3-C4-C5-C6 107°,1.36
4,C1-C2-C3-C4 -65°; C2-C3-C4-C5 -176°; C3-C4-C5-C6 91°,2.38
5,C1-C2-C3-C4 179°; C2-C3-C4-C5 176°; C3-C4-C5-C6 -163°,4.51

## CCC[S@@](C)=O

conformer,shape,ΔE (kJ/mol)
1,C1-C2-C3-S4 178°; C2-C3-S4-C5 -176°,0.00
2,C1-C2-C3-S4 -68°; C2-C3-S4-C5 -174°,0.38
3,C1-C2-C3-S4 -165°; C2-C3-S4-C5 -64°,2.84
4,C1-C2-C3-S4 72°; C2-C3-S4-C5 177°,4.21
5,C1-C2-C3-S4 68°; C2-C3-S4-C5 76°,6.23